# Computed conformers of c1nc2c(cc1NC[C@@H]1SCN[C@H]3CCC[C@H]31)CCSC2 (gas phase, atoms numbered as in the SMILES, hydrogens last, ±0.1 kcal/mol)

conformer: shape, relative energy (kcal/mol)
1: C5-C6-N7-C8 19°; C6-N7-C8-C9 176°; N7-C8-C9-S10 -55°; C8 on C9 axial; C14 on C13 equatorial; C16 on C17 axial, 0.00
2: C5-C6-N7-C8 19°; C6-N7-C8-C9 178°; N7-C8-C9-S10 -55°; C8 on C9 axial; C14 on C13 equatorial; C16 on C17 axial, 0.02
3: C5-C6-N7-C8 149°; C6-N7-C8-C9 -60°; N7-C8-C9-S10 -64°, 0.95
4: C5-C6-N7-C8 -19°; C6-N7-C8-C9 -178°; N7-C8-C9-S10 65°, 1.25
5: C5-C6-N7-C8 44°; C6-N7-C8-C9 89°; N7-C8-C9-S10 63°, 1.35